Calculated positions (Å) and forces (meV/Å, ±9), distorted molecules. Atoms in the order of the SMILES, hydrogens last

## O=C(C[C@@H](O)CCl)CC(F)(F)F

Energy above the relaxed shape: 2774 meV

atom x y z Fx Fy Fz
O1 -0.800 -1.327 -0.773 -1262 -10669 -7426
C2 -0.651 -0.468 -0.103 885 11163 5905
C3 0.703 0.045 0.339 -3838 750 5489
C4 1.792 -0.385 -0.445 6580 295 2919
O5 2.050 -1.788 -0.314 -3051 167 -2113
C6 1.826 0.161 -1.788 -2018 -3639 -4628
Cl7 1.599 1.827 -1.990 -86 1903 198
C8 -1.884 0.441 0.193 -1121 -6511 4642
C9 -2.216 0.392 1.785 2995 3642 -2706
F10 -2.188 -0.784 2.314 -26 -693 457
F11 -1.216 1.228 2.422 -1539 -1765 -615
F12 -3.346 1.006 1.997 -946 -103 595
H13 0.696 -0.371 1.464 624 565 -2206
H14 0.620 1.130 0.584 283 -697 -716
H15 2.772 0.021 0.088 -1789 -271 -949
H16 1.164 -2.076 -0.711 1766 -677 808
H17 0.934 -0.370 -2.413 1731 1133 1342
H18 2.691 -0.169 -2.381 30 232 629
H19 -1.788 1.355 -0.134 537 4881 -1396
H20 -2.749 -0.083 -0.230 245 292 -229

## CO[C@@H](F)COc1ccccc1

Energy above the relaxed shape: 270 meV

atom x y z Fx Fy Fz
C1 -4.384 -0.187 1.227 -73 -101 78
O2 -3.002 -0.521 1.254 133 613 -1229
C3 -2.264 0.322 0.404 2385 -787 5979
F4 -2.244 1.595 1.015 -241 -381 -847
C5 -0.823 -0.214 0.507 -806 205 -767
O6 -0.095 0.520 -0.449 240 -26 -56
C7 1.231 0.234 -0.574 14 31 -43
C8 1.916 0.966 -1.545 26 7 0
C9 3.268 0.746 -1.748 -22 8 1
C10 3.953 -0.202 -0.988 -39 -6 7
C11 3.264 -0.925 -0.026 15 7 7
C12 1.901 -0.716 0.189 -7 -10 8
H13 -4.904 -0.982 1.752 -41 14 5
H14 -4.563 0.764 1.724 -1 6 -8
H15 -4.743 -0.134 0.197 -47 -11 24
H16 -2.620 0.410 -0.534 -1344 361 -3146
H17 -0.416 -0.081 1.512 -288 116 -5
H18 -0.840 -1.278 0.258 63 -34 0
H19 1.369 1.698 -2.123 10 -11 8
H20 3.791 1.317 -2.502 2 -1 4
H21 5.007 -0.371 -1.146 26 -3 -4
H22 3.783 -1.661 0.572 -11 4 -10
H23 1.387 -1.291 0.943 5 -3 -5

## C=C[C@@H](C=O)O/C=C/c1ccco1

Energy above the relaxed shape: 662 meV

atom x y z Fx Fy Fz
C1 3.921 -2.224 0.074 -292 2943 1683
C2 3.332 -1.048 0.562 -3661 -8061 -6550
C3 1.865 -0.774 0.104 1266 565 809
C4 1.031 -2.028 -0.084 345 -114 111
O5 0.942 -2.612 -1.135 -28 56 28
O6 1.345 -0.006 1.177 -392 131 -27
C7 0.136 0.573 0.969 -52 44 66
C8 -0.610 0.523 -0.145 0 -6 3
C9 -1.890 1.187 -0.244 19 -11 8
C10 -2.795 1.266 -1.259 7 -6 -1
C11 -3.879 2.062 -0.772 -18 16 8
C12 -3.553 2.404 0.497 -20 8 1
O13 -2.343 1.880 0.839 7 2 2
H14 4.944 -2.395 0.372 100 -211 -81
H15 3.459 -2.957 -0.573 -230 281 76
H16 3.754 -0.412 1.130 2941 4367 3918
H17 1.854 -0.190 -0.822 32 -27 4
H18 0.546 -2.393 0.838 -28 28 -27
H19 -0.188 1.115 1.845 -10 6 -9
H20 -0.299 -0.016 -1.027 4 2 -3
H21 -2.695 0.812 -2.228 0 -3 -9
H22 -4.777 2.340 -1.295 9 -5 6
H23 -4.043 2.983 1.257 6 -6 -14